Conformers, computed (isolated molecules, atoms numbered as in the SMILES, hydrogens last, ±0.1 kcal/mol):

Cc1cc(C(C)C)ccc1C#Cc1cnc(CO)c(S(C)(=O)=O)n1:

conformer	shape	relative energy (kcal/mol)
1	C3-C4-C5-C6 61°; N15-C16-C17-O18 98°; C16-C17-O18-H41 76°; C16-C19-S20-C21 169°; hydrogen bond O18-H···O23 2.00 Å	0.00
2	C3-C4-C5-C6 118°; N15-C16-C17-O18 -98°; C16-C17-O18-H41 -75°; C16-C19-S20-C21 -169°; hydrogen bond O18-H···O22 1.99 Å	0.01
3	C3-C4-C5-C6 -59°; N15-C16-C17-O18 98°; C16-C17-O18-H41 75°; C16-C19-S20-C21 169°; hydrogen bond O18-H···O23 1.99 Å	0.03
4	C3-C4-C5-C6 -62°; N15-C16-C17-O18 11°; C16-C17-O18-H41 -14°; C16-C19-S20-C21 -173°; hydrogen bond O18-H···N15 2.03 Å	0.80
5	C3-C4-C5-C6 60°; N15-C16-C17-O18 -98°; C16-C17-O18-H41 -76°; C16-C19-S20-C21 -169°; hydrogen bond O18-H···O23 2.00 Å	0.85

Cc1cc([C@@H](C)[Si](C)(C)C)c2ccccc2c1:

conformer	shape	relative energy (kcal/mol)
1	C3-C4-C5-C6 -36°; C4-C5-Si7-C8 57°	0.00
2	C3-C4-C5-C6 -37°; C4-C5-Si7-C8 53°	0.02
3	C3-C4-C5-C6 -90°; C4-C5-Si7-C8 42°	2.30
4	C3-C4-C5-C6 122°; C4-C5-Si7-C8 47°	2.64
5	C3-C4-C5-C6 126°; C4-C5-Si7-C8 -69°	2.73

Cc1cc([C@@H](C)c2ccc3cocc3c2)cc(P(C)C)c1:

conformer	shape	relative energy (kcal/mol)
1	C3-C4-C5-C6 95°; C4-C5-C7-C8 60°; C16-C17-P18-C19 -11°	0.00
2	C3-C4-C5-C6 97°; C4-C5-C7-C8 61°; C16-C17-P18-C19 -7°	0.05
3	C3-C4-C5-C6 103°; C4-C5-C7-C8 61°; C16-C17-P18-C19 -165°	0.17
4	C3-C4-C5-C6 170°; C4-C5-C7-C8 -57°; C16-C17-P18-C19 53°	0.59
5	C3-C4-C5-C6 -13°; C4-C5-C7-C8 -57°; C16-C17-P18-C19 106°	0.61